Computed conformers (isolated molecules, atoms numbered as in the SMILES, hydrogens last, from a machine-learned potential, ±0.004 eV)

**C#C/C=C/c1cccc(-c2ccc(OC)cc2)c1**

| conformer | shape | relative energy (eV) |
| --- | --- | --- |
| 1 | C3-C4-C5-C6 -171°; C8-C9-C10-C11 -37°; C12-C13-O14-C15 -179° | 0.000 |
| 2 | C3-C4-C5-C6 -175°; C8-C9-C10-C11 -141°; C12-C13-O14-C15 180° | 0.000 |
| 3 | C3-C4-C5-C6 -7°; C8-C9-C10-C11 142°; C12-C13-O14-C15 -1° | 0.000 |
| 4 | C3-C4-C5-C6 5°; C8-C9-C10-C11 37°; C12-C13-O14-C15 0° | 0.000 |

**C#C/C=C\c1cccc(-c2ccc(OC)cc2)c1**

| conformer | shape | relative energy (eV) |
| --- | --- | --- |
| 1 | C3-C4-C5-C6 166°; C8-C9-C10-C11 36°; C12-C13-O14-C15 0° | 0.000 |
| 2 | C3-C4-C5-C6 170°; C8-C9-C10-C11 36°; C12-C13-O14-C15 179° | 0.001 |
| 3 | C3-C4-C5-C6 1°; C8-C9-C10-C11 -141°; C12-C13-O14-C15 0° | 0.015 |

**C#C/C=C\c1cccc(CCl)c1**

| conformer | shape | relative energy (eV) |
| --- | --- | --- |
| 1 | C3-C4-C5-C6 168°; C8-C9-C10-Cl11 -99° | 0.000 |
| 2 | C3-C4-C5-C6 -3°; C8-C9-C10-Cl11 -96° | 0.004 |
| 3 | C3-C4-C5-C6 -2°; C8-C9-C10-Cl11 -84° | 0.004 |

**C#C/C=C\c1cccc(F)c1**

| conformer | shape | relative energy (eV) |
| --- | --- | --- |
| 1 | C3-C4-C5-C6 -178° | 0.000 |
| 2 | C3-C4-C5-C6 -90° | 0.153 |

18
C#C/C=C\c1cccc(F)c1 conformer 1, 0.000 eV
C -0.0226 2.8616 2.2782
C -0.4792 1.7430 2.2476
C -1.0569 0.4448 2.2919
C -0.9724 -0.5262 1.3611
C -0.2795 -0.5465 0.0736
C -0.4114 -1.6989 -0.7120
C 0.2190 -1.8036 -1.9443
C 1.0004 -0.7591 -2.4239
C 1.1220 0.3721 -1.6357
F 1.8777 1.3880 -2.0862
C 0.5066 0.5080 -0.4081
H 0.3873 3.8411 2.2841
H -1.6306 0.2299 3.1839
H -1.4983 -1.4442 1.5938
H -1.0162 -2.5177 -0.3470
H 0.1035 -2.7006 -2.5349
H 1.5056 -0.8088 -3.3764
H 0.6450 1.4169 0.1544

18
C#C/C=C\c1cccc(F)c1 conformer 2, 0.153 eV
C -0.2551 2.8720 1.5978
C -0.8738 2.4298 0.6599
C -1.6269 1.9305 -0.4422
C -1.4188 0.7292 -0.9995
C -0.3767 -0.2227 -0.5497
C 0.9045 -0.1778 -1.0992
C 1.8773 -1.0814 -0.6880
C 1.5889 -2.0416 0.2747
C 0.3139 -2.0650 0.8078
F 0.0209 -2.9850 1.7421
C -0.6749 -1.1804 0.4189
H 0.2946 3.2492 2.4239
H -2.4053 2.5723 -0.8330
H -2.0442 0.4325 -1.8328
H 1.1377 0.5711 -1.8424
H 2.8675 -1.0385 -1.1178
H 2.3251 -2.7563 0.6098
H -1.6548 -1.2379 0.8698

**C#C/C=C/c1cccc(OC(C)=O)c1**

| conformer | shape | relative energy (eV) |
| --- | --- | --- |
| 1 | C3-C4-C5-C6 164°; C8-C9-O10-C11 -128°; C9-O10-C11-C12 -180° | 0.000 |
| 2 | C3-C4-C5-C6 -175°; C8-C9-O10-C11 -62°; C9-O10-C11-C12 180° | 0.002 |
| 3 | C3-C4-C5-C6 8°; C8-C9-O10-C11 123°; C9-O10-C11-C12 179° | 0.008 |
| 4 | C3-C4-C5-C6 -4°; C8-C9-O10-C11 -60°; C9-O10-C11-C12 179° | 0.008 |

**C#C/C=C\c1cccc(OC(C)=O)c1**

| conformer | shape | relative energy (eV) |
| --- | --- | --- |
| 1 | C3-C4-C5-C6 178°; C8-C9-O10-C11 61°; C9-O10-C11-C12 -180° | 0.000 |
| 2 | C3-C4-C5-C6 161°; C8-C9-O10-C11 -127°; C9-O10-C11-C12 -177° | 0.003 |
| 3 | C3-C4-C5-C6 -9°; C8-C9-O10-C11 -125°; C9-O10-C11-C12 179° | 0.011 |
| 4 | C3-C4-C5-C6 2°; C8-C9-O10-C11 -119°; C9-O10-C11-C12 180° | 0.012 |